Relaxed molecules, calculated positions (Å). Atoms in the order of the SMILES, hydrogens last

# OCCSCCF

O1: at (-2.258, 0.984, 1.581)
C2: at (-1.883, 0.734, 0.245)
C3: at (-0.496, 1.271, -0.065)
S4: at (0.778, 0.559, 1.009)
C5: at (0.975, -1.071, 0.257)
C6: at (1.890, -1.004, -0.943)
F7: at (1.982, -2.264, -1.520)
H8: at (-1.550, 0.640, 2.137)
H9: at (-2.614, 1.243, -0.382)
H10: at (-1.935, -0.335, 0.015)
H11: at (-0.234, 1.108, -1.109)
H12: at (-0.465, 2.342, 0.130)
H13: at (1.404, -1.717, 1.020)
H14: at (0.005, -1.479, -0.022)
H15: at (1.508, -0.321, -1.701)
H16: at (2.891, -0.692, -0.651)

Angles: O1–C2–C3 112°, C2–C3–S4 112°, C3–S4–C5 101°, S4–C5–C6 111°, C5–C6–F7 109°

# O=C[C@@H]1C(=O)NC(=O)[C@H]1O

O1: at (1.058, -0.574, 2.444)
C2: at (0.379, 0.329, 2.028)
C3: at (0.168, 0.594, 0.550)
C4: at (-1.322, 0.589, 0.223)
O5: at (-2.196, 1.167, 0.812)
N6: at (-1.491, -0.215, -0.891)
C7: at (-0.317, -0.753, -1.381)
O8: at (-0.189, -1.368, -2.408)
C9: at (0.794, -0.415, -0.394)
O10: at (1.906, 0.139, -1.053)
H11: at (-0.144, 1.021, 2.703)
H12: at (0.540, 1.598, 0.329)
H13: at (-2.385, -0.331, -1.342)
H14: at (1.060, -1.324, 0.154)
H15: at (2.139, -0.454, -1.774)

Angles: O1–C2–C3 123°, C2–C3–C4 110°, C2–C3–C9 116°, C4–C3–C9 106°, C3–C4–O5 127°, C3–C4–N6 107°, O5–C4–N6 126°, C4–N6–C7 114°, N6–C7–O8 126°, N6–C7–C9 108°, O8–C7–C9 126°, C3–C9–C7 104°, C3–C9–O10 111°, C7–C9–O10 111°

# N#Cc1ccc([C@@H](Cl)CCO)cc1

N1: at (-4.690, 2.336, 0.545)
C2: at (-3.678, 1.775, 0.587)
C3: at (-2.424, 1.079, 0.633)
C4: at (-2.391, -0.308, 0.466)
C5: at (-1.179, -0.977, 0.511)
C6: at (0.009, -0.276, 0.722)
C7: at (1.341, -0.971, 0.700)
Cl8: at (1.335, -2.383, 1.812)
C9: at (1.734, -1.453, -0.692)
C10: at (1.797, -0.315, -1.689)
O11: at (2.718, 0.646, -1.186)
C12: at (-0.033, 1.106, 0.890)
C13: at (-1.242, 1.788, 0.848)
H14: at (-3.313, -0.848, 0.308)
H15: at (-1.154, -2.052, 0.400)
H16: at (2.105, -0.303, 1.083)
H17: at (1.009, -2.193, -1.038)
H18: at (2.706, -1.940, -0.629)
H19: at (0.807, 0.132, -1.816)
H20: at (2.127, -0.701, -2.656)
H21: at (2.805, 1.352, -1.829)
H22: at (0.888, 1.650, 1.048)
H23: at (-1.276, 2.859, 0.982)

Angles: N1–C2–C3 180°, C2–C3–C4 120°, C2–C3–C13 120°, C4–C3–C13 120°, C3–C4–C5 120°, C4–C5–C6 120°, C5–C6–C7 121°, C5–C6–C12 119°, C7–C6–C12 119°, C6–C7–Cl8 111°, C6–C7–C9 113°, Cl8–C7–C9 109°, C7–C9–C10 112°, C9–C10–O11 108°, C6–C12–C13 121°, C3–C13–C12 120°

# CC(C)(C)c1cc(-c2ccc(Cl)cc2)no1

C1: at (1.146, 0.585, -3.056)
C2: at (-0.192, -0.079, -2.747)
C3: at (-1.334, 0.754, -3.336)
C4: at (-0.222, -1.490, -3.342)
C5: at (-0.363, -0.169, -1.262)
C6: at (0.398, 0.204, -0.204)
C7: at (-0.371, -0.183, 0.933)
C8: at (-0.043, -0.031, 2.355)
C9: at (-0.925, -0.490, 3.338)
C10: at (-0.618, -0.350, 4.682)
C11: at (0.579, 0.253, 5.049)
Cl12: at (0.963, 0.432, 6.726)
C13: at (1.471, 0.715, 4.092)
C14: at (1.152, 0.569, 2.747)
N15: at (-1.502, -0.742, 0.571)
O16: at (-1.502, -0.735, -0.819)
H17: at (1.977, 0.008, -2.650)
H18: at (1.276, 0.657, -4.135)
H19: at (1.190, 1.593, -2.642)
H20: at (-1.218, 0.822, -4.417)
H21: at (-2.299, 0.298, -3.120)
H22: at (-1.331, 1.763, -2.925)
H23: at (0.576, -2.104, -2.927)
H24: at (-0.088, -1.434, -4.423)
H25: at (-1.173, -1.978, -3.136)
H26: at (1.359, 0.682, -0.230)
H27: at (-1.852, -0.956, 3.038)
H28: at (-1.297, -0.702, 5.445)
H29: at (2.395, 1.180, 4.396)
H30: at (1.847, 0.931, 2.002)

Angles: C1–C2–C3 110°, C1–C2–C4 110°, C1–C2–C5 109°, C3–C2–C4 110°, C3–C2–C5 109°, C4–C2–C5 109°, C2–C5–C6 134°, C2–C5–O16 117°, C6–C5–O16 109°, C5–C6–C7 104°, C6–C7–C8 129°, C6–C7–N15 111°, C8–C7–N15 120°, C7–C8–C9 120°, C7–C8–C14 121°, C9–C8–C14 119°, C8–C9–C10 121°, C9–C10–C11 119°, C10–C11–Cl12 119°, C10–C11–C13 121°, Cl12–C11–C13 119°, C11–C13–C14 119°, C8–C14–C13 121°, C7–N15–O16 106°, C5–O16–N15 109°

# O=C1OC[C@@H](CO)[C@H]1CF

O1: at (2.308, 0.311, 1.720)
C2: at (1.505, -0.241, 1.025)
O3: at (0.849, -1.359, 1.399)
C4: at (-0.039, -1.786, 0.346)
C5: at (-0.301, -0.541, -0.499)
C6: at (-1.462, 0.263, 0.057)
O7: at (-2.613, -0.564, -0.035)
C8: at (1.041, 0.174, -0.362)
C9: at (1.069, 1.676, -0.512)
F10: at (0.641, 2.011, -1.790)
H11: at (0.459, -2.568, -0.228)
H12: at (-0.936, -2.183, 0.810)
H13: at (-0.528, -0.806, -1.529)
H14: at (-1.266, 0.539, 1.100)
H15: at (-1.592, 1.176, -0.526)
H16: at (-3.373, -0.069, 0.272)
H17: at (1.751, -0.257, -1.074)
H18: at (2.079, 2.054, -0.376)
H19: at (0.410, 2.169, 0.201)

Angles: O1–C2–O3 123°, O1–C2–C8 127°, O3–C2–C8 109°, C2–O3–C4 110°, O3–C4–C5 106°, C4–C5–C6 111°, C4–C5–C8 100°, C6–C5–C8 113°, C5–C6–O7 107°, C2–C8–C5 103°, C2–C8–C9 111°, C5–C8–C9 118°, C8–C9–F10 109°

# FC(F)(F)O/C=C/C=C\[SiH3]

F1: at (-0.908, 0.162, 3.896)
C2: at (-0.291, -0.914, 3.407)
F3: at (-1.209, -1.876, 3.305)
F4: at (0.635, -1.297, 4.260)
O5: at (0.312, -0.661, 2.228)
C6: at (-0.523, -0.252, 1.205)
C7: at (-0.009, 0.020, 0.005)
C8: at (-0.850, 0.446, -1.097)
C9: at (-0.413, 0.713, -2.342)
Si10: at (1.349, 0.611, -2.932)
H11: at (-1.574, -0.178, 1.446)
H12: at (1.058, -0.085, -0.139)
H13: at (-1.908, 0.541, -0.872)
H14: at (-1.166, 1.013, -3.062)
H15: at (1.739, -0.786, -3.208)
H16: at (1.479, 1.392, -4.176)
H17: at (2.279, 1.153, -1.921)

Angles: F1–C2–F3 107°, F1–C2–F4 109°, F1–C2–O5 112°, F3–C2–F4 109°, F3–C2–O5 112°, F4–C2–O5 108°, C2–O5–C6 116°, O5–C6–C7 120°, C6–C7–C8 121°, C7–C8–C9 125°, C8–C9–Si10 126°